## Computed conformers (gas phase, atoms numbered as in the SMILES, hydrogens last, ±0.1 kcal/mol)

### ON[C@H]1C[C@H](O)NC[C@@H]1S

conformer: shape, ΔE (kcal/mol)
- 1: H11-O1-N2-C3 -124°; O1-N2-C3-C4 -52°; C4-C5-O6-H17 -170°; C8-C9-S10-H22 -157°; N2 on C3 equatorial; O6 on C5 axial; S10 on C9 equatorial, 0.00
- 2: H11-O1-N2-C3 -119°; O1-N2-C3-C4 -60°; C4-C5-O6-H17 -171°; C8-C9-S10-H22 -85°; N2 on C3 equatorial; O6 on C5 axial; S10 on C9 equatorial, 1.06
- 3: H11-O1-N2-C3 123°; O1-N2-C3-C4 59°; C4-C5-O6-H17 -60°; C8-C9-S10-H22 -40°; N2 on C3 axial; O6 on C5 equatorial; S10 on C9 axial, 2.08
- 4: H11-O1-N2-C3 128°; O1-N2-C3-C4 -68°; C4-C5-O6-H17 -64°; C8-C9-S10-H22 -41°; N2 on C3 axial; O6 on C5 equatorial; S10 on C9 axial, 2.76
- 5: H11-O1-N2-C3 130°; O1-N2-C3-C4 164°; C4-C5-O6-H17 -69°; C8-C9-S10-H22 54°; N2 on C3 axial; O6 on C5 equatorial; S10 on C9 axial, 2.95

### ON[C@H]1C[C@@H](O)NC[C@@H]1S

- 1: H11-O1-N2-C3 129°; O1-N2-C3-C4 170°; C4-C5-O6-H17 46°; C8-C9-S10-H22 -40°; N2 on C3 axial; O6 on C5 axial; S10 on C9 axial, 0.00
- 2: H11-O1-N2-C3 126°; O1-N2-C3-C4 -70°; C4-C5-O6-H17 65°; C8-C9-S10-H22 -56°; N2 on C3 equatorial; O6 on C5 equatorial; S10 on C9 equatorial, 1.64
- 3: H11-O1-N2-C3 -125°; O1-N2-C3-C4 74°; C4-C5-O6-H17 65°; C8-C9-S10-H22 -62°; N2 on C3 equatorial; O6 on C5 equatorial; S10 on C9 equatorial, 1.81
- 4: H11-O1-N2-C3 125°; O1-N2-C3-C4 -75°; C4-C5-O6-H17 175°; C8-C9-S10-H22 154°; N2 on C3 equatorial; O6 on C5 equatorial; S10 on C9 equatorial, 2.08

### CN(CC1CC1)C(=O)Cc1ccncc1

- 1: C1-N2-C3-C4 -69°; N2-C3-C4-C5 158°; C1-N2-C7-O8 -3°; N2-C7-C9-C10 -77°; C7-C9-C10-C11 -46°, 0.00
- 2: C1-N2-C3-C4 -69°; N2-C3-C4-C5 -148°; C1-N2-C7-O8 170°; N2-C7-C9-C10 75°; C7-C9-C10-C11 -138°, 0.26
- 3: C1-N2-C3-C4 54°; N2-C3-C4-C5 145°; C1-N2-C7-O8 -2°; N2-C7-C9-C10 83°; C7-C9-C10-C11 -132°, 0.31
- 4: C1-N2-C3-C4 -84°; N2-C3-C4-C5 -150°; C1-N2-C7-O8 -177°; N2-C7-C9-C10 -71°; C7-C9-C10-C11 -45°, 1.00
- 5: C1-N2-C3-C4 -80°; N2-C3-C4-C5 84°; C1-N2-C7-O8 172°; N2-C7-C9-C10 -77°; C7-C9-C10-C11 -44°, 1.07

### COC(=O)[C@H]1COC[C@H]([C@H](O)[C@@]2(F)CCC[C@@H]2C(N)=O)[C@@H]1Br

- 1: C1-O2-C3-O4 1°; O2-C3-C5-C6 57°; C8-C9-C10-O11 -175°; C9-C10-O11-H33 158°; C9-C10-C12-F13 -80°; C3 on C5 axial; C10 on C9 equatorial; Br22 on C21 axial; hydrogen bond O11-H···O20 1.99 Å, 0.00
- 2: C1-O2-C3-O4 4°; O2-C3-C5-C6 -6°; C8-C9-C10-O11 -55°; C9-C10-O11-H33 -56°; C9-C10-C12-F13 62°; C3 on C5 axial; C10 on C9 equatorial; Br22 on C21 axial; hydrogen bond N19-H···O4 2.15 Å, 2.94
- 3: C1-O2-C3-O4 -2°; O2-C3-C5-C6 -143°; C8-C9-C10-O11 -60°; C9-C10-O11-H33 149°; C9-C10-C12-F13 -68°; C3 on C5 axial; C10 on C9 equatorial; Br22 on C21 axial; hydrogen bond O11-H···O20 2.05 Å, 5.96
- 4: C1-O2-C3-O4 2°; O2-C3-C5-C6 -76°; C8-C9-C10-O11 -130°; C9-C10-O11-H33 -48°; C9-C10-C12-F13 -54°; C3 on C5 equatorial; C10 on C9 axial; Br22 on C21 equatorial, 8.25